# Calculated bond strengths (gas phase, 298.15 K, ±0.5 kcal/mol)

## C#CCC(N)C[N+](=O)[O-]

bond: radicals formed, bond dissociation enthalpy (kcal/mol)
C-C: [C]#C + [CH2]C(N)C[N+](=O)[O-], 126.6
C-C: C#C[CH2] + N[CH]C[N+](=O)[O-], 69.3
C-N: C#CC[CH]C[N+](=O)[O-] + [NH2], 87.1
C-C: C#CC[CH]N + [CH2][N+](=O)[O-], 84.0
C-H: [C]#CCC(N)C[N+](=O)[O-] + [H], 133.3
C-H: C#C[CH]C(N)C[N+](=O)[O-] + [H], 90.2
C-H: C#CC[C](N)C[N+](=O)[O-] + [H], 89.4
N-H: C#CCC([NH])C[N+](=O)[O-] + [H], 101.5
C-H: C#CCC(N)[CH][N+](=O)[O-] + [H], 97.7
C-N: C#CCC([CH2])N + O=[N+][O-], 61.7

## C=CCC(N)CC

C-C: [CH]=C + [CH2]C(N)CC, 101.6
C-C: [CH2]C=C + CC[CH]N, 69.3
C-N: C=CC[CH]CC + [NH2], 87.3
C-C: C=CC[CH]N + [CH2]C, 82.0
C-C: [CH2]C(N)CC=C + [CH3], 90.9
C-H: [CH]=CCC(N)CC + [H], 111.3
C-H: C=[C]CC(N)CC + [H], 107.6
C-H: C=C[CH]C(N)CC + [H], 87.0
C-H: C=CC[C](N)CC + [H], 91.3
N-H: C=CCC([NH])CC + [H], 100.5
C-H: C=CCC(N)[CH]C + [H], 99.0
C-H: [CH2]CC(N)CC=C + [H], 101.1

## C=CCC(N)CC(C)=O

C-C: [CH]=C + [CH2]C(N)CC(C)=O, 101.2
C-C: [CH2]C=C + CC(=O)C[CH]N, 68.6
C-N: C=CC[CH]CC(C)=O + [NH2], 88.1
C-C: C=CC[CH]N + [CH2]C(C)=O, 78.2
C-C: [CH2]C(N)CC=C + C[C]=O, 86.0
C-C: C=CCC(N)C[C]=O + [CH3], 85.7
C-H: [CH]=CCC(N)CC(C)=O + [H], 110.9
C-H: C=[C]CC(N)CC(C)=O + [H], 107.4
C-H: C=C[CH]C(N)CC(C)=O + [H], 86.1
C-H: C=CC[C](N)CC(C)=O + [H], 91.3
N-H: C=CCC([NH])CC(C)=O + [H], 101.7
C-H: C=CCC(N)[CH]C(C)=O + [H], 94.4
C-H: [CH2]C(=O)CC(N)CC=C + [H], 96.5

## C=CCC(N)CC(C)C

C-C: [CH]=C + [CH2]C(N)CC(C)C, 100.5
C-C: [CH2]C=C + CC(C)C[CH]N, 67.5
C-N: C=CC[CH]CC(C)C + [NH2], 85.5
C-C: C=CC[CH]N + [CH2]C(C)C, 81.1
C-C: [CH2]C(N)CC=C + C[CH]C, 87.6
C-C: C=CCC(N)C[CH]C + [CH3], 86.6
C-H: [CH]=CCC(N)CC(C)C + [H], 110.9
C-H: C=[C]CC(N)CC(C)C + [H], 107.1
C-H: C=C[CH]C(N)CC(C)C + [H], 84.6
C-H: C=CC[C](N)CC(C)C + [H], 89.9
N-H: C=CCC([NH])CC(C)C + [H], 100.3
C-H: C=CCC(N)[CH]C(C)C + [H], 98.6
C-H: C=CCC(N)C[C](C)C + [H], 96.6
C-H: [CH2]C(C)CC(N)CC=C + [H], 101.1

## C=CCC(N)CCO

C-C: [CH]=C + [CH2]C(N)CCO, 100.8
C-C: [CH2]C=C + N[CH]CCO, 69.9
C-N: C=CC[CH]CCO + [NH2], 89.0
C-C: C=CC[CH]N + [CH2]CO, 84.8
C-C: [CH2]C(N)CC=C + [CH2]O, 89.8
C-O: [CH2]CC(N)CC=C + [OH], 95.9
C-H: [CH]=CCC(N)CCO + [H], 111.2
C-H: C=[C]CC(N)CCO + [H], 107.7
C-H: C=C[CH]C(N)CCO + [H], 85.3
C-H: C=CC[C](N)CCO + [H], 92.0
N-H: C=CCC([NH])CCO + [H], 101.3
C-H: C=CCC(N)[CH]CO + [H], 101.0
C-H: C=CCC(N)C[CH]O + [H], 92.9
O-H: C=CCC(N)CC[O] + [H], 107.3

## C=CCC(N)CN

C-C: [CH]=C + [CH2]C(N)CN, 101.3
C-C: [CH2]C=C + N[CH]CN, 68.0
C-N: C=CC[CH]CN + [NH2], 88.4
C-C: C=CC[CH]N + [CH2]N, 76.5
C-N: [CH2]C(N)CC=C + [NH2], 88.0
C-H: [CH]=CCC(N)CN + [H], 111.6
C-H: C=[C]CC(N)CN + [H], 107.6
C-H: C=C[CH]C(N)CN + [H], 86.9
C-H: C=CC[C](N)CN + [H], 91.1
N-H: C=CCC([NH])CN + [H], 100.6
C-H: C=CCC(N)[CH]N + [H], 92.5
N-H: C=CCC(N)C[NH] + [H], 99.4

## C=CCC(N)C[N+](=O)[O-]

C-C: [CH]=C + [CH2]C(N)C[N+](=O)[O-], 101.9
C-C: [CH2]C=C + N[CH]C[N+](=O)[O-], 65.6
C-N: C=CC[CH]C[N+](=O)[O-] + [NH2], 86.3
C-C: C=CC[CH]N + [CH2][N+](=O)[O-], 83.4
C-H: [CH]=CCC(N)C[N+](=O)[O-] + [H], 111.8
C-H: C=[C]CC(N)C[N+](=O)[O-] + [H], 108.0
C-H: C=C[CH]C(N)C[N+](=O)[O-] + [H], 86.9
C-H: C=CC[C](N)C[N+](=O)[O-] + [H], 88.9
N-H: C=CCC([NH])C[N+](=O)[O-] + [H], 101.8
C-H: C=CCC(N)[CH][N+](=O)[O-] + [H], 97.7
C-N: [CH2]C(N)CC=C + O=[N+][O-], 62.8

## CC(=O)CC(N)CBr

C-C: [CH3] + NC(CBr)C[C]=O, 85.2
C-C: C[C]=O + [CH2]C(N)CBr, 85.1
C-C: [CH2]C(C)=O + N[CH]CBr, 72.8
C-N: CC(=O)C[CH]CBr + [NH2], 85.3
C-C: CC(=O)C[CH]N + [CH2]Br, 83.4
C-Br: [CH2]C(N)CC(C)=O + [Br], 71.9
C-H: [CH2]C(=O)CC(N)CBr + [H], 97.6
C-H: CC(=O)[CH]C(N)CBr + [H], 93.7
C-H: CC(=O)C[C](N)CBr + [H], 87.2
N-H: CC(=O)CC([NH])CBr + [H], 101.2
C-H: CC(=O)CC(N)[CH]Br + [H], 99.4